## Computed conformers of C=C[C@H](CC#N)O/C=C/[N+](=O)[O-] (isolated molecules, atoms numbered as in the SMILES, hydrogens last, ±0.1 kcal/mol)

conformer: shape | ΔE (kcal/mol)
1: C1-C2-C3-C4 -106°; C2-C3-C4-C5 66°; C2-C3-O7-C8 -75°; C3-O7-C8-C9 1°; C8-C9-N10-O11 0° | 0.00
2: C1-C2-C3-C4 -119°; C2-C3-C4-C5 65°; C2-C3-O7-C8 -67°; C3-O7-C8-C9 179°; C8-C9-N10-O11 180° | 0.58
3: C1-C2-C3-C4 110°; C2-C3-C4-C5 173°; C2-C3-O7-C8 -81°; C3-O7-C8-C9 6°; C8-C9-N10-O11 -1° | 0.61
4: C1-C2-C3-C4 -122°; C2-C3-C4-C5 -56°; C2-C3-O7-C8 -66°; C3-O7-C8-C9 179°; C8-C9-N10-O11 -1° | 0.69
5: C1-C2-C3-C4 -122°; C2-C3-C4-C5 178°; C2-C3-O7-C8 -70°; C3-O7-C8-C9 -178°; C8-C9-N10-O11 0° | 0.86